Conformers of CP(C)[C@H]1CC[C@H]2[C@H](C1)NCC[C@@H]2NC1CSC1 (computed, gas phase, atoms numbered as in the SMILES, hydrogens last, ±0.1 kcal/mol):

conformer	shape	energy above the lowest (kcal/mol)
1	C1-P2-C4-C5 -179°; C12-C13-N14-C15 84°; C13-N14-C15-C16 177°; P2 on C4 equatorial; C13 on C7 equatorial; N10 on C8 equatorial; C6 on C7 equatorial; C9 on C8 equatorial; N14 on C13 equatorial	0.00
2	C1-P2-C4-C5 -77°; C12-C13-N14-C15 130°; C13-N14-C15-C16 -68°; P2 on C4 equatorial; C13 on C7 equatorial; N10 on C8 equatorial; C6 on C7 equatorial; C9 on C8 equatorial; N14 on C13 equatorial	0.39
3	C1-P2-C4-C5 -49°; C12-C13-N14-C15 114°; C13-N14-C15-C16 52°; P2 on C4 equatorial; C13 on C7 equatorial; N10 on C8 equatorial; C6 on C7 equatorial; C9 on C8 equatorial; N14 on C13 equatorial	1.05
4	C1-P2-C4-C5 -79°; C12-C13-N14-C15 -61°; C13-N14-C15-C16 -78°; P2 on C4 equatorial; C13 on C7 equatorial; N10 on C8 equatorial; C6 on C7 equatorial; C9 on C8 equatorial; N14 on C13 equatorial	2.14
5	C1-P2-C4-C5 58°; C12-C13-N14-C15 -58°; C13-N14-C15-C16 -76°; P2 on C4 equatorial; C13 on C7 equatorial; N10 on C8 equatorial; C6 on C7 equatorial; C9 on C8 equatorial; N14 on C13 equatorial	2.33